**Proton affinities of CC(=O)C1(N)CSC1C=O (calculated, isolated molecules, 298.15 K, ±0.02 eV)**

ion formed: atom | proton affinity (eV)
CC(=O)C1([NH3+])CSC1C=O: N | 9.515
CC(=[OH+])C1(N)CSC1C=O: O | 9.026
CC(=O)C1(N)C[SH+]C1C=O: S | 8.555